**Computed bond strengths (isolated molecules, 298.15 K, from a machine-learned potential, ±0.5 kcal/mol)**

CC=C=Cc1ccc(C#N)cc1:

bond: radicals formed, bond dissociation enthalpy (kcal/mol)
C-C: methyl radical ([CH3]) + [CH]=C=Cc1ccc(C#N)cc1, 74.1
C-C: [CH]=C=CC + N#Cc1cc[c]cc1, 96.3
C-C: CC=C=Cc1cc[c]cc1 + [C]#N, 134.6
C-H: [CH2]C=C=Cc1ccc(C#N)cc1 + hydrogen atom ([H]), 89.4
C-H: C[C]=C=Cc1ccc(C#N)cc1 + hydrogen atom ([H]), 80.8
C-H: CC=C=[C]c1ccc(C#N)cc1 + hydrogen atom ([H]), 86.3
C-H: CC=C=Cc1[c]cc(C#N)cc1 + hydrogen atom ([H]), 113.6
C-H: CC=C=Cc1c[c]c(C#N)cc1 + hydrogen atom ([H]), 114.3

COCNC(=O)CO:

C-O: methyl radical ([CH3]) + [O]CNC(=O)CO, 85.0
C-O: methoxy radical (C[O]) + [CH2]NC(=O)CO, 83.1
C-N: [CH2]OC + [NH]C(=O)CO, 97.2
C-N: COC[NH] + O=[C]CO, 99.6
C-C: COCN[C]=O + [CH2]O, 85.9
C-O: [CH2]C(=O)NCOC + hydroxyl radical ([OH]), 91.9
C-H: [CH2]OCNC(=O)CO + hydrogen atom ([H]), 97.0
C-H: CO[CH]NC(=O)CO + hydrogen atom ([H]), 95.1
N-H: COC[N]C(=O)CO + hydrogen atom ([H]), 109.4
C-H: COCNC(=O)[CH]O + hydrogen atom ([H]), 84.7
O-H: COCNC(=O)C[O] + hydrogen atom ([H]), 105.8

OCc1cn[nH]c1:

C-O: hydroxyl radical ([OH]) + [CH2]c1cn[nH]c1, 83.0
C-C: [CH2]O + [c]1cn[nH]c1, 106.3
O-H: [O]Cc1cn[nH]c1 + hydrogen atom ([H]), 105.3
C-H: O[CH]c1cn[nH]c1 + hydrogen atom ([H]), 86.2
C-H: OCc1[c]n[nH]c1 + hydrogen atom ([H]), 117.6
N-H: OCC1=C[N]N=C1 + hydrogen atom ([H]), 107.7
C-H: OCc1[c][nH]nc1 + hydrogen atom ([H]), 119.6

COC(=O)CCCCC(=O)N=[N+]=[N-]:

C-O: methyl radical ([CH3]) + [N-]=[N+]=NC(=O)CCCCC([O])=O, 87.8
C-O: methoxy radical (C[O]) + [N-]=[N+]=NC(=O)CCCC[C]=O, 100.6
C-C: CO[C]=O + [CH2]CCCC(=O)N=[N+]=[N-], 94.5
C-C: [CH2]C(=O)OC + [CH2]CCC(=O)N=[N+]=[N-], 86.9
C-C: [CH2]CC(=O)OC + [CH2]CC(=O)N=[N+]=[N-], 90.1
C-C: [CH2]CCC(=O)OC + [CH2]C(=O)N=[N+]=[N-], 86.1
C-C: [CH2]CCCC(=O)OC + [N-]=[N+]=N[C]=O, 90.9
C-N: COC(=O)CCCC[C]=O + [N]=[N+]=[N-], 78.6
C-H: [CH2]OC(=O)CCCCC(=O)N=[N+]=[N-] + hydrogen atom ([H]), 99.4
C-H: COC(=O)[CH]CCCC(=O)N=[N+]=[N-] + hydrogen atom ([H]), 94.3
C-H: COC(=O)C[CH]CCC(=O)N=[N+]=[N-] + hydrogen atom ([H]), 98.2
C-H: COC(=O)CC[CH]CC(=O)N=[N+]=[N-] + hydrogen atom ([H]), 99.9
C-H: COC(=O)CCC[CH]C(=O)N=[N+]=[N-] + hydrogen atom ([H]), 92.8